**Bond dissociation enthalpy by substituent (calculated, isolated molecules, 298.15 K, from a machine-learned potential, ±0.02 eV)**

substituent: molecule | product | bond dissociation enthalpy (eV)
- phenyl: COC(=O)NCc1ccccc1 | COC([NH])=O + [CH2]c1ccccc1 | 3.631
- cyano: COC(=O)NCC#N | COC([NH])=O + [CH2]C#N | 3.698
- dimethylamino: COC(=O)NCN(C)C | COC([NH])=O + [CH2]N(C)C | 3.918
- mercapto: COC(=O)NCS | COC([NH])=O + [CH2]S | 3.935
- amino: COC(=O)NCN | COC([NH])=O + [CH2]N | 4.024
- carbamoyl: COC(=O)NCC(N)=O | COC([NH])=O + [CH2]C(N)=O | 4.071
- ethyl: CCCNC(=O)OC | [CH2]CC + COC([NH])=O | 4.179
- bromo: COC(=O)NCBr | COC([NH])=O + [CH2]Br | 4.189
- trifluoromethyl: COC(=O)NCC(F)(F)F | COC([NH])=O + [CH2]C(F)(F)F | 4.216
- benzyl: COC(=O)NCCc1ccccc1 | COC([NH])=O + [CH2]Cc1ccccc1 | 4.246
- acetoxy: COC(=O)NCOC(C)=O | COC([NH])=O + [CH2]OC(C)=O | 4.331
- fluoro: COC(=O)NCF | COC([NH])=O + [CH2]F | 4.424

- H: CS(=O)(=O)NCF | CS([NH])(=O)=O + [CH2]F | 4.112
- aminomethyl: NCCS(=O)(=O)NCF | [NH]S(=O)(=O)CCN + [CH2]F | 4.115
- isopropyl: CC(C)CS(=O)(=O)NCF | CC(C)CS([NH])(=O)=O + [CH2]F | 4.122
- mercapto: O=S(=O)(CS)NCF | [NH]S(=O)(=O)CS + [CH2]F | 4.172
- acetamido: CC(=O)NCS(=O)(=O)NCF | CC(=O)NCS([NH])(=O)=O + [CH2]F | 4.191
- dimethylamino: CN(C)CS(=O)(=O)NCF | CN(C)CS([NH])(=O)=O + [CH2]F | 4.208
- bromo: O=S(=O)(CBr)NCF | [NH]S(=O)(=O)CBr + [CH2]F | 4.211
- chloro: O=S(=O)(CCl)NCF | [NH]S(=O)(=O)CCl + [CH2]F | 4.213
- cyano: N#CCS(=O)(=O)NCF | N#CCS([NH])(=O)=O + [CH2]F | 4.228
- fluoro: O=S(=O)(CF)NCF | [NH]S(=O)(=O)CF + [CH2]F | 4.258
- methoxycarbonyl: COC(=O)CS(=O)(=O)NCF | COC(=O)CS([NH])(=O)=O + [CH2]F | 4.267
- methylsulfonyl: CS(=O)(=O)CS(=O)(=O)NCF | CS(=O)(=O)CS([NH])(=O)=O + [CH2]F | 4.296

- aminomethyl: NCC(Br)NC(=O)c1ccccc1 | NCC(Br)NC(=O)c1cc[c]cc1 + [H] | 4.896
- acetamido: CC(=O)NC(Br)NC(=O)c1ccccc1 | CC(=O)NC(Br)NC(=O)c1cc[c]cc1 + [H] | 4.896
- methoxy: COC(Br)NC(=O)c1ccccc1 | COC(Br)NC(=O)c1cc[c]cc1 + [H] | 4.899
- acetoxy: CC(=O)OC(Br)NC(=O)c1ccccc1 | CC(=O)OC(Br)NC(=O)c1cc[c]cc1 + [H] | 4.899
- methoxycarbonyl: COC(=O)C(Br)NC(=O)c1ccccc1 | COC(=O)C(Br)NC(=O)c1cc[c]cc1 + [H] | 4.899
- methylsulfonyl: CS(=O)(=O)C(Br)NC(=O)c1ccccc1 | CS(=O)(=O)C(Br)NC(=O)c1cc[c]cc1 + [H] | 4.901
- carboxy: O=C(NC(Br)C(=O)O)c1ccccc1 | O=C(NC(Br)C(=O)O)c1cc[c]cc1 + [H] | 4.902
- amino: NC(Br)NC(=O)c1ccccc1 | NC(Br)NC(=O)c1cc[c]cc1 + [H] | 4.902
- isopropyl: CC(C)C(Br)NC(=O)c1ccccc1 | CC(C)C(Br)NC(=O)c1cc[c]cc1 + [H] | 4.903
- trifluoromethyl: O=C(NC(Br)C(F)(F)F)c1ccccc1 | O=C(NC(Br)C(F)(F)F)c1cc[c]cc1 + [H] | 4.906
- cyano: N#CC(Br)NC(=O)c1ccccc1 | N#CC(Br)NC(=O)c1cc[c]cc1 + [H] | 4.906
- nitro: O=C(NC(Br)[N+](=O)[O-])c1ccccc1 | O=C(NC(Br)[N+](=O)[O-])c1cc[c]cc1 + [H] | 4.907